**Isomers of C12H17BN6O3S (calculated, isolated molecules, 298.15 K, ±0.3 kcal/mol)**

isomer: relative enthalpy (kcal/mol)
O/N=C/c1cc(CCC[C@@]2(B(O)O)Cc3nnsc3CN2)n[nH]1: 0.0
O/N=C\c1cc(CCC[C@@]2(B(O)O)Cc3nnsc3CN2)n[nH]1: 1.1